# Conformers (computed, isolated molecules, atoms numbered as in the SMILES, hydrogens last, from a machine-learned potential, ±0.4 kJ/mol)

## CCC/C(O)=C\[C@@H]1CO1

| conformer | shape | relative energy (kJ/mol) |
| --- | --- | --- |
| 1 | C1-C2-C3-C4 66°; C2-C3-C4-O5 72°; C3-C4-O5-H17 -176°; C4-C6-C7-C8 -164° | 0.0 |
| 2 | C1-C2-C3-C4 -60°; C2-C3-C4-O5 97°; C3-C4-O5-H17 -177°; C4-C6-C7-C8 -162° | 3.5 |
| 3 | C1-C2-C3-C4 -177°; C2-C3-C4-O5 72°; C3-C4-O5-H17 -177°; C4-C6-C7-C8 128° | 6.4 |
| 4 | C1-C2-C3-C4 67°; C2-C3-C4-O5 69°; C3-C4-O5-H17 -178°; C4-C6-C7-C8 -62° | 6.4 |
| 5 | C1-C2-C3-C4 -66°; C2-C3-C4-O5 -67°; C3-C4-O5-H17 179°; C4-C6-C7-C8 137° | 7.4 |

## NC(=O)C1CCN([N+](=O)[O-])CC1

| conformer | shape | relative energy (kJ/mol) |
| --- | --- | --- |
| 1 | H13-N1-C2-O3 170°; N1-C2-C4-C5 -69°; C6-N7-N8-O9 158° | 0.0 |
| 2 | H13-N1-C2-O3 1°; N1-C2-C4-C5 122°; C6-N7-N8-O9 24° | 1.5 |
| 3 | H13-N1-C2-O3 -8°; N1-C2-C4-C5 -174°; C6-N7-N8-O9 -158° | 4.2 |
| 4 | H13-N1-C2-O3 0°; N1-C2-C4-C5 61°; C6-N7-N8-O9 -24° | 8.0 |
| 5 | H13-N1-C2-O3 -180°; N1-C2-C4-C5 160°; C6-N7-N8-O9 169° | 19.6 |

## O=CN(CC(F)F)CC1CC1

| conformer | shape | relative energy (kJ/mol) |
| --- | --- | --- |
| 1 | O1-C2-N3-C4 -1°; C2-N3-C4-C5 84°; N3-C4-C5-F6 179°; C2-N3-C8-C9 120°; N3-C8-C9-C10 162° | 0.0 |
| 2 | O1-C2-N3-C4 -3°; C2-N3-C4-C5 83°; N3-C4-C5-F6 180°; C2-N3-C8-C9 101°; N3-C8-C9-C10 -152° | 2.2 |
| 3 | O1-C2-N3-C4 3°; C2-N3-C4-C5 -75°; N3-C4-C5-F6 -67°; C2-N3-C8-C9 106°; N3-C8-C9-C10 -81° | 3.6 |
| 4 | O1-C2-N3-C4 2°; C2-N3-C4-C5 78°; N3-C4-C5-F6 180°; C2-N3-C8-C9 97°; N3-C8-C9-C10 -47° | 5.4 |

## C=CN(C)CF

| conformer | shape | relative energy (kJ/mol) |
| --- | --- | --- |
| 1 | C1-C2-N3-C4 -7°; C2-N3-C5-F6 79° | 0.0 |
| 2 | C1-C2-N3-C4 144°; C2-N3-C5-F6 74° | 7.3 |
| 3 | C1-C2-N3-C4 -144°; C2-N3-C5-F6 157° | 21.9 |

## C=C/C=C/[C@@H](C)OC=C

| conformer | shape | relative energy (kJ/mol) |
| --- | --- | --- |
| 1 | C1-C2-C3-C4 180°; C3-C4-C5-C6 110°; C4-C5-O7-C8 76°; C5-O7-C8-C9 0° | 0.0 |
| 2 | C1-C2-C3-C4 180°; C3-C4-C5-C6 -112°; C4-C5-O7-C8 80°; C5-O7-C8-C9 -7° | 0.6 |
| 3 | C1-C2-C3-C4 -180°; C3-C4-C5-C6 -121°; C4-C5-O7-C8 158°; C5-O7-C8-C9 0° | 3.4 |
| 4 | C1-C2-C3-C4 179°; C3-C4-C5-C6 118°; C4-C5-O7-C8 67°; C5-O7-C8-C9 174° | 3.4 |
| 5 | C1-C2-C3-C4 -180°; C3-C4-C5-C6 8°; C4-C5-O7-C8 156°; C5-O7-C8-C9 -1° | 5.2 |

## C#CN1CCO[C@@H](C=O)C1

| conformer | shape | relative energy (kJ/mol) |
| --- | --- | --- |
| 1 | O6-C7-C8-O9 162° | 0.0 |
| 2 | O6-C7-C8-O9 165° | 2.2 |
| 3 | O6-C7-C8-O9 3° | 10.8 |
| 4 | O6-C7-C8-O9 6° | 12.4 |